Relaxed molecules: computed positions (Å); atoms in the order of the SMILES, hydrogens last

Positions:
F1 -2.436 1.984 -1.070
C2 -1.263 1.316 -0.908
F3 -0.479 1.638 -1.969
C4 -0.613 1.764 0.359
C5 -0.980 1.076 1.617
N6 0.343 0.884 1.038
C7 0.658 -0.364 0.468
C8 1.478 -0.598 -0.601
C9 1.643 -1.987 -0.858
C10 0.958 -2.777 0.019
S11 0.090 -1.840 1.165
H12 -1.465 0.247 -0.942
H13 -0.346 2.812 0.368
H14 -1.682 0.254 1.538
H15 -1.004 1.629 2.544
H16 1.935 0.194 -1.172
H17 2.249 -2.382 -1.658
H18 0.917 -3.851 0.062

SMILES: FC(F)[C@H]1CN1c1cccs1


Positions:
C1 0.119 -2.796 -0.192
S2 -0.494 -1.286 -0.962
C3 -0.343 -0.126 0.349
C4 -0.336 -0.582 1.775
C5 -0.322 1.176 0.065
O6 -0.436 1.602 -1.255
C7 0.387 2.606 -1.606
F8 0.196 3.700 -0.861
F9 1.672 2.276 -1.485
F10 0.146 2.912 -2.866
H11 0.061 -3.553 -0.970
H12 -0.498 -3.106 0.646
H13 1.155 -2.690 0.117
H14 -0.287 0.278 2.440
H15 0.521 -1.221 1.984
H16 -1.240 -1.146 2.007
H17 -0.301 1.955 0.813

SMILES: CS/C(C)=C\OC(F)(F)F


Positions:
C1 0.576 1.716 -2.542
S2 -0.845 1.694 -1.494
O3 -1.945 1.194 -2.263
O4 -0.925 2.964 -0.835
C5 -0.434 0.477 -0.276
C6 -0.671 -0.869 -0.558
C7 -0.346 -1.821 0.393
C8 0.201 -1.422 1.614
C9 0.549 -2.434 2.641
O10 0.405 -3.625 2.491
C11 0.421 -0.075 1.886
C12 0.104 0.888 0.936
H13 1.446 2.007 -1.961
H14 0.363 2.458 -3.310
H15 0.705 0.733 -2.988
H16 -1.123 -1.146 -1.499
H17 -0.516 -2.874 0.217
H18 0.959 -2.026 3.580
H19 0.833 0.218 2.843
H20 0.246 1.942 1.126

SMILES: CS(=O)(=O)c1ccc(C=O)cc1


Positions:
C1 1.845 0.902 -2.703
C2 0.886 0.258 -2.360
C3 -0.262 -0.526 -1.914
C4 -0.152 -0.945 -0.456
O5 -1.262 -1.782 -0.194
C6 -0.164 0.241 0.482
O7 -0.143 -0.281 1.795
C8 -0.234 0.737 2.767
H9 2.685 1.469 -3.020
H10 -0.350 -1.430 -2.518
H11 -1.183 0.043 -2.051
H12 0.783 -1.495 -0.306
H13 -1.300 -1.888 0.761
H14 -1.079 0.826 0.323
H15 0.704 0.883 0.303
H16 -1.163 1.303 2.656
H17 0.610 1.427 2.692
H18 -0.220 0.257 3.741

SMILES: C#CC[C@H](O)COC


Positions:
C1 2.143 1.331 -0.963
O2 1.062 0.777 -1.680
C3 1.290 -0.561 -2.072
C4 1.112 -1.564 -0.939
N5 -0.263 -1.523 -0.481
C6 -0.533 -0.881 0.577
C7 -1.975 -0.735 1.000
O8 -2.396 0.613 0.973
C9 -2.403 1.143 -0.345
O10 0.424 -0.252 1.307
C11 0.098 0.190 2.625
H12 2.304 0.820 -0.012
H13 3.062 1.289 -1.557
H14 1.894 2.370 -0.767
H15 0.561 -0.773 -2.851
H16 2.298 -0.662 -2.493
H17 1.836 -1.380 -0.143
H18 1.303 -2.556 -1.352
H19 -2.130 -1.083 2.020
H20 -2.564 -1.350 0.317
H21 -3.064 0.557 -0.989
H22 -1.403 1.152 -0.781
H23 -2.780 2.158 -0.267
H24 -0.117 -0.658 3.274
H25 -0.745 0.876 2.612
H26 0.985 0.698 2.989

SMILES: COCC/N=C(/COC)OC


Positions:
O1 1.406 -2.438 -1.124
N2 1.532 -1.232 -1.264
O3 1.859 -0.666 -2.293
N4 1.344 -0.438 -0.131
C5 0.470 -1.046 0.878
C6 -0.987 -0.951 0.443
N7 -1.340 0.436 0.131
N8 -1.539 1.234 1.259
O9 -1.426 2.440 1.114
O10 -1.865 0.669 2.290
C11 -0.466 1.045 -0.876
C12 0.992 0.952 -0.439
H13 0.776 -2.073 1.040
H14 0.629 -0.481 1.795
H15 -1.659 -1.328 1.206
H16 -1.144 -1.517 -0.475
H17 -0.621 0.480 -1.794
H18 -0.773 2.071 -1.041
H19 1.664 1.330 -1.200
H20 1.147 1.514 0.481

SMILES: O=[N+]([O-])N1CCN([N+](=O)[O-])CC1


Positions:
C1 0.353 -1.027 5.334
C2 0.494 -1.853 4.057
C3 -0.192 -1.217 2.893
C4 0.417 -0.829 1.763
C5 -0.268 -0.206 0.652
C6 0.338 0.168 -0.492
C7 -0.358 0.784 -1.601
C8 0.239 1.147 -2.745
C9 -0.483 1.793 -3.880
C10 -0.235 1.103 -5.197
O11 0.603 0.272 -5.416
O12 -1.076 1.560 -6.150
H13 0.829 -1.525 6.176
H14 -0.698 -0.876 5.583
H15 0.810 -0.047 5.211
H16 1.550 -1.999 3.820
H17 0.068 -2.846 4.230
H18 -1.263 -1.051 2.990
H19 1.486 -0.989 1.657
H20 -1.336 -0.037 0.762
H21 1.403 -0.001 -0.607
H22 -1.424 0.953 -1.480
H23 1.299 0.967 -2.877
H24 -0.155 2.828 -4.018
H25 -1.557 1.834 -3.703
H26 -0.844 1.091 -6.961

SMILES: CC/C=C/C=C/C=C/CC(=O)O


Positions:
O1 1.208 1.948 -2.026
C2 0.019 2.566 -2.491
C3 -1.096 1.570 -2.762
C4 -1.504 0.828 -1.518
C5 -2.160 -0.514 -1.599
C6 -0.732 -0.417 -1.117
C7 -0.409 -0.637 0.297
C8 0.765 -1.125 0.726
C9 1.116 -1.321 2.112
C10 2.253 -1.782 2.707
C11 2.017 -1.745 4.116
C12 0.759 -1.270 4.272
O13 0.192 -1.004 3.063
H14 0.998 1.483 -1.213
H15 0.294 3.084 -3.408
H16 -0.325 3.320 -1.774
H17 -0.766 0.855 -3.518
H18 -1.954 2.108 -3.175
H19 -1.819 1.453 -0.690
H20 -2.913 -0.759 -0.866
H21 -2.319 -0.935 -2.581
H22 0.026 -0.733 -1.822
H23 -1.164 -0.364 1.027
H24 1.530 -1.403 0.011
H25 3.143 -2.101 2.197
H26 2.691 -2.035 4.903
H27 0.147 -1.068 5.131

SMILES: OCC[C@H]1C[C@@H]1/C=C/c1ccco1